Computed reaction thermochemistry (isolated molecules, 298.15 K, ±3 kJ/mol):

| reaction | heat of reaction (kJ/mol) |
| --- | --- |
| OCC(Cl)OC1CCNC1 + hydrogen chloride (Cl) = OCCOC1CCNC1 + chlorine (ClCl) | 143.0 |
| OCCOC1(Cl)CCNC1 + hydrogen chloride (Cl) = OCCOC1CCNC1 + chlorine (ClCl) | 142.5 |
| OCCOCCOB(O)c1ncccc1Cl + hydrogen chloride (Cl) = OCCOCCOB(O)c1ccccn1 + chlorine (ClCl) | 84.7 |
| O=CCOCCOB(O)c1ccccn1 + hydrogen ([H][H]) = OCCOCCOB(O)c1ccccn1 | -84.9 |